Calculated acidities (isolated molecules, 298.15 K, ±0.5 kcal/mol)

**CCC(=O)c1cccc(C)c1**

ion formed	atom	deprotonation enthalpy (kcal/mol)
C[CH-]C(=O)c1cccc(C)c1	C	362.5

**CCC(=O)c1cccc(C2CC2)c1**

ion formed	atom	deprotonation enthalpy (kcal/mol)
C[CH-]C(=O)c1cccc(C2CC2)c1	C	361.8

**CCC(=O)c1cccc(C=O)c1**

ion formed	atom	deprotonation enthalpy (kcal/mol)
C[CH-]C(=O)c1cccc(C=O)c1	C	354.5

**CCC(=O)c1cccc(CC)c1**

ion formed	atom	deprotonation enthalpy (kcal/mol)
C[CH-]C(=O)c1cccc(CC)c1	C	362.3

**CCC(=O)c1cccc(Cc2ccccc2)c1**

ion formed	atom	deprotonation enthalpy (kcal/mol)
C[CH-]C(=O)c1cccc(Cc2ccccc2)c1	C	360.5

**CCC(=O)c1cccc(Cl)c1**

ion formed	atom	deprotonation enthalpy (kcal/mol)
C[CH-]C(=O)c1cccc(Cl)c1	C	357.0

**CCC(=O)c1cccc(F)c1**

ion formed	atom	deprotonation enthalpy (kcal/mol)
C[CH-]C(=O)c1cccc(F)c1	C	357.9

**CCC(=O)c1cccc(O)c1**

ion formed	atom	deprotonation enthalpy (kcal/mol)
CCC(=O)c1cccc([O-])c1	O	342.4
C[CH-]C(=O)c1cccc(O)c1	C	359.9

**CCC(=O)c1cccc(OC)c1**

ion formed	atom	deprotonation enthalpy (kcal/mol)
C[CH-]C(=O)c1cccc(OC)c1	C	361.1

**CCC(=O)c1cccc(S(C)(=O)=O)c1**

ion formed	atom	deprotonation enthalpy (kcal/mol)
C[CH-]C(=O)c1cccc(S(C)(=O)=O)c1	C	352.4
[CH2-]S(=O)(=O)c1cccc(C(=O)CC)c1	C	358.2

**CCC(=O)c1cccc(S)c1**

ion formed	atom	deprotonation enthalpy (kcal/mol)
CCC(=O)c1cccc([S-])c1	S	333.5
C[CH-]C(=O)c1cccc(S)c1	C	358.3

**CCC(=O)c1cccc(SC)c1**

ion formed	atom	deprotonation enthalpy (kcal/mol)
C[CH-]C(=O)c1cccc(SC)c1	C	359.3